Computed conformers of CS[C@]12CCCC[C@@]1(/C=N/O)[C@H](P(C)C)CC[C@H]2Cl (isolated molecules, atoms numbered as in the SMILES, hydrogens last, machine-learned potential, ±0.004 eV)

conformer: shape, energy above the lowest (eV)
1: C1-S2-C3-C4 -155°; C7-C8-C9-N10 2°; C9-N10-O11-H32 179°; C8-C12-P13-C14 -95°; S2 on C3 axial; C18 on C3 equatorial; C9 on C8 equatorial; C12 on C8 axial; S2 on C3 equatorial; C4 on C3 axial; C7 on C8 equatorial; C9 on C8 axial; P13 on C12 equatorial; Cl19 on C18 equatorial, 0.000
2: C1-S2-C3-C4 -34°; C7-C8-C9-N10 13°; C9-N10-O11-H32 178°; C8-C12-P13-C14 -96°; S2 on C3 axial; C18 on C3 equatorial; C9 on C8 equatorial; C12 on C8 axial; S2 on C3 equatorial; C4 on C3 axial; C7 on C8 equatorial; C9 on C8 axial; P13 on C12 equatorial; Cl19 on C18 equatorial, 0.006
3: C1-S2-C3-C4 -152°; C7-C8-C9-N10 151°; C9-N10-O11-H32 176°; C8-C12-P13-C14 -156°; S2 on C3 axial; C18 on C3 equatorial; C9 on C8 equatorial; C12 on C8 axial; S2 on C3 equatorial; C4 on C3 axial; C7 on C8 equatorial; C9 on C8 axial; P13 on C12 equatorial; Cl19 on C18 equatorial, 0.025
4: C1-S2-C3-C4 -34°; C7-C8-C9-N10 -5°; C9-N10-O11-H32 179°; C8-C12-P13-C14 -165°; S2 on C3 axial; C18 on C3 equatorial; C9 on C8 equatorial; C12 on C8 axial; S2 on C3 equatorial; C4 on C3 axial; C7 on C8 equatorial; C9 on C8 axial; P13 on C12 equatorial; Cl19 on C18 equatorial, 0.075
5: C1-S2-C3-C4 -33°; C7-C8-C9-N10 -6°; C9-N10-O11-H32 178°; C8-C12-P13-C14 76°; S2 on C3 axial; C18 on C3 equatorial; C9 on C8 equatorial; C12 on C8 axial; S2 on C3 equatorial; C4 on C3 axial; C7 on C8 equatorial; C9 on C8 axial; P13 on C12 equatorial; Cl19 on C18 equatorial, 0.186